Computed bonds broken and formed (gas phase, 298.15 K, bond dissociation enthalpies in kcal/mol, ±0.6 kcal/mol)

CC(=O)Oc1ccc2cc(C=O)oc2c1 + chlorine (ClCl) -> hydrogen chloride (Cl) + O=Cc1cc2ccc(OC(=O)CCl)cc2o1: ΔH -22.5 kcal/mol
  broken: H-C in CC(=O)Oc1ccc2cc(C=O)oc2c1 98.5, Cl-Cl in chlorine (ClCl) 57.8
  formed: H-Cl in hydrogen chloride (Cl) 103.0, C-Cl in O=Cc1cc2ccc(OC(=O)CCl)cc2o1 75.8